Torsional profiles, computed (isolated molecules, the rest relaxed at each angle, atoms numbered as in the SMILES, hydrogens last, ±0.4 kJ/mol):

CS(=O)(=O)[C@@H](F)Cl

C1-S2-C5-F6 angle (degrees),energy (kJ/mol)
0,14
30,9
60,6
90,16
120,25
150,17
180,10
210,14
240,16
270,6
300,0
330,7

C[S@@](=O)C1CCCC1

C1-S2-C4-C5 angle (degrees),energy (kJ/mol)
0,25
30,18
60,7
90,15
120,30
150,17
180,0
210,5
240,13
270,5
300,0
330,16

C1=C(c2cccs2)CCC1

C1-C2-C3-C4 angle (degrees),energy (kJ/mol)
0,4
30,5
60,11
90,17
120,12
150,3
180,0
210,3
240,12
270,17
300,11
330,5